Proton affinities (calculated, gas phase, 298.15 K, ±2 kJ/mol)

CS(=O)(=O)C1C(=O)NC(=O)C1c1ccncc1

ion formed: atom | proton affinity (kJ/mol)
CS(=O)(=O)C1C(=O)NC(=O)C1c1cc[nH+]cc1: N | 938
CS(=O)(=O)C1C(=[OH+])NC(=O)C1c1ccncc1: O | 821
CS(=O)(=O)C1C(=O)NC(=[OH+])C1c1ccncc1: O | 809
CS(=O)(=[OH+])C1C(=O)NC(=O)C1c1ccncc1: O | 808

CS(=O)(=O)C1CC(=O)NC1=O

CS(=O)(=O)C1CC(=O)NC1=[OH+]: O | 820
CS(=O)(=O)C1CC(=[OH+])NC1=O: O | 807
CS(=O)(=[OH+])C1CC(=O)NC1=O: O | 806

CS(=O)C1C(=O)NC(=O)C1C(F)F

CS(=[OH+])C1C(=O)NC(=O)C1C(F)F: O | 860
CS(=O)C1C(=O)NC(=[OH+])C1C(F)F: O | 800